# Calculated conformers of CP(C)c1noc2c1C[C@H](O[C@H]1C[C@H](N)C[C@@H]1NO)C2 (isolated molecules, atoms numbered as in the SMILES, hydrogens last, machine-learned potential, ±0.4 kJ/mol)

conformer: shape, ΔE (kJ/mol)
1: C1-P2-C4-N5 -16°; C9-C10-O11-C12 171°; C10-O11-C12-C13 170°; C13-C14-N15-H34 -178°; C16-C17-N18-O19 -175°, 0.0
2: C1-P2-C4-N5 -14°; C9-C10-O11-C12 163°; C10-O11-C12-C13 168°; C13-C14-N15-H34 -52°; C16-C17-N18-O19 166°, 0.4
3: C1-P2-C4-N5 -16°; C9-C10-O11-C12 165°; C10-O11-C12-C13 92°; C13-C14-N15-H34 -172°; C16-C17-N18-O19 -69°, 3.5
4: C1-P2-C4-N5 -132°; C9-C10-O11-C12 163°; C10-O11-C12-C13 166°; C13-C14-N15-H34 -52°; C16-C17-N18-O19 166°, 5.2
5: C1-P2-C4-N5 -17°; C9-C10-O11-C12 -66°; C10-O11-C12-C13 94°; C13-C14-N15-H34 62°; C16-C17-N18-O19 -70°, 5.3